# Bonds broken and formed (computed, gas phase, 298.15 K, bond dissociation enthalpies in kJ/mol, machine-learned potential, ±3 kJ/mol)

NC(=O)c1ccnc(C(F)(F)F)c1 + chlorine, ClCl -> FC(F)(F)c1cc(Cl)ccn1 + NC(=O)Cl: ΔH -97 kJ/mol
  broken: C-C in NC(=O)c1ccnc(C(F)(F)F)c1 415, Cl-Cl in chlorine, ClCl 242
  formed: C-Cl in FC(F)(F)c1cc(Cl)ccn1 401, C-Cl in NC(=O)Cl 353